# Isomers (computed, isolated molecules, 298.15 K)

## C11H15NO (±2 kJ/mol)

isomer: enthalpy above the lowest of these (kJ/mol)
CC[C@H](NC(C)=O)c1ccccc1: 0.0
CCCC(=O)c1cccc(CN)c1: 57.5
CCC(=O)c1cccc(N(C)C)c1: 89.6
CN(C)[C@H](c1ccccc1)[C@H]1CO1: 225.6

## C6H6F3NO (±2 kJ/mol)

NC(=O)/C=C/C=C/C(F)(F)F: 0.0
NC(=O)[C@H]1C=C(C(F)(F)F)C1: 55.2
CC(=O)NC=C=CC(F)(F)F: 95.2
CC(=O)NCC#CC(F)(F)F: 122.0
CC#CCC(=N)OC(F)(F)F: 133.4
CC(=O)NC1=C[C@H]1C(F)(F)F: 140.8
C#CCCC(=N)OC(F)(F)F: 153.2
CC#CC(=N)COC(F)(F)F: 167.8
CC#C[C@H]1N[C@@H]1OC(F)(F)F: 236.4
C#CC[C@H]1N[C@@H]1OC(F)(F)F: 246.5
C#CC/C(CC(F)(F)F)=N/O: 273.4
C#CC[C@H]1C[N@]1OC(F)(F)F: 382.2

## C15H24N4O2 (±1.3 kJ/mol)

NNc1onnc1CCC(=O)[C@H]1CCCC[C@H]2CCC[C@@H]21: 0.0
NNc1onnc1CCC(=O)[C@H]1CCCC[C@H]2CCC[C@H]21: 7.8
NNc1onnc1CCC(=O)[C@H]1CCCC[C@@H]2CCC[C@@H]21: 11.4
NNc1onnc1CCC(=O)[C@H]1CCCC[C@@H]2CCC[C@H]21: 12.5

## C9H14O3S (±1 kJ/mol)

C=CC[C@H]1CC[C@@H](S(C)(=O)=O)C1=O: 0.0
C=CC[C@H]1CC[C@H](S(C)(=O)=O)C1=O: 1.5

## C11H22N4O3S (±1.2 kJ/mol)

NC/C(=N/[C@H]1CCCC[C@H]1O)[C@@H]1C[C@@H](S(N)(=O)=O)N1: 0.0
NC/C(=N/[C@H]1CCCC[C@@H]1O)[C@H]1C[C@H](S(N)(=O)=O)N1: 3.0
NC/C(=N/[C@H]1CCCC[C@H]1O)[C@H]1C[C@@H](S(N)(=O)=O)N1: 6.9
NC/C(=N/[C@H]1CCCC[C@H]1O)[C@@H]1C[C@H](S(N)(=O)=O)N1: 11.0

## C6H4F3NO3 (±1 kJ/mol)

N#CC(=O)/C=C/[C@H](O)OC(F)(F)F: 0.0
N#CC(=O)/C=C\[C@H](O)OC(F)(F)F: 15.4

## C9H17NS (±0.9 kJ/mol)

C1CCC[C@@H]2NCS[C@@H]2CC1: 0.0
C1CCC[C@H]2SCN[C@@H]2CC1: 8.7

## C7H12O2 (±1.7 kJ/mol)

O=C(CO)CC1CCC1: 0.0
O=C(CCO)CC1CC1: 8.3
COCC(=O)CC1CC1: 66.2